Computed bonds broken and formed (isolated molecules, 298.15 K, bond dissociation enthalpies in kcal/mol, from a machine-learned potential, ±0.6 kcal/mol)

CCC1CCN(C(C)=O)C(=O)C1 + S -> CS + CCC1CCN(C=O)C(=O)C1
Broken: C-C in CCC1CCN(C(C)=O)C(=O)C1 88.4, S-H in S 90.9
Formed: C-S in CS 74.4, C-H in CCC1CCN(C=O)C(=O)C1 97.1
ΔH = 179.3 - 171.5 = 7.8 kcal/mol

Cc1ccc(CC(=O)C=CC2CO2)cc1 + [H][H] -> Cc1ccccc1 + CC(=O)C=CC1CO1
Broken: C-C in Cc1ccc(CC(=O)C=CC2CO2)cc1 96.9, H-H in [H][H] 104.1
Formed: C-H in Cc1ccccc1 112.9, C-H in CC(=O)C=CC1CO1 96.2
ΔH = 201.0 - 209.1 = -8.1 kcal/mol

CN(C)C(NC(=O)c1ccccc1)C(N)=O + N -> NC(=O)C(N)NC(=O)c1ccccc1 + CNC
Broken: C-N in CN(C)C(NC(=O)c1ccccc1)C(N)=O 69.0, N-H in N 107.2
Formed: C-N in NC(=O)C(N)NC(=O)c1ccccc1 77.4, N-H in CNC 93.8
ΔH = 176.2 - 171.2 = 5.0 kcal/mol

C#CCNS(=O)(=O)CO + ClCl -> C#CCNS(=O)(=O)C(O)Cl + Cl
Broken: C-H in C#CCNS(=O)(=O)CO 93.7, Cl-Cl in ClCl 57.8
Formed: C-Cl in C#CCNS(=O)(=O)C(O)Cl 78.0, H-Cl in Cl 103.0
ΔH = 151.5 - 181.0 = -29.5 kcal/mol

Nc1cccc(C(=O)OCC=O)c1 + C -> CC(=O)OCC=O + Nc1ccccc1
Broken: C-C in Nc1cccc(C(=O)OCC=O)c1 109.6, C-H in C 104.7
Formed: C-C in CC(=O)OCC=O 96.3, C-H in Nc1ccccc1 112.4
ΔH = 214.3 - 208.7 = 5.6 kcal/mol

CC(=O)C1=CC1C + ClCl -> CC(=O)C1=CC1(C)Cl + Cl
Broken: C-H in CC(=O)C1=CC1C 86.6, Cl-Cl in ClCl 57.8
Formed: C-Cl in CC(=O)C1=CC1(C)Cl 75.1, H-Cl in Cl 103.0
ΔH = 144.4 - 178.1 = -33.7 kcal/mol